# Bond dissociation enthalpies (calculated, gas phase, 298.15 K, some bonds left out, ±0.5 kcal/mol)

## C=CC(NC=CC=O)Oc1ccccc1

bond: radicals formed; bond dissociation enthalpy (kcal/mol)
C-C: vinyl radical ([CH]=C) + O=CC=CN[CH]Oc1ccccc1; 91.9
C-N: C=C[CH]Oc1ccccc1 + [NH]C=CC=O; 64.9
C-N: C=CC([NH])Oc1ccccc1 + [CH]=CC=O; 109.8
C-C: [CH]=CNC(C=C)Oc1ccccc1 + formyl radical ([CH]=O); 106.1
C-O: C=C[CH]NC=CC=O + phenoxy radical ([O]c1ccccc1); 52.1
C-O: C=CC([O])NC=CC=O + phenyl radical ([c]1ccccc1); 101.9
C-H: [CH]=CC(NC=CC=O)Oc1ccccc1 + hydrogen atom ([H]); 112.1
C-H: C=[C]C(NC=CC=O)Oc1ccccc1 + hydrogen atom ([H]); 110.5
C-H: C=C[C](NC=CC=O)Oc1ccccc1 + hydrogen atom ([H]); 77.4
N-H: C=CC([N]C=CC=O)Oc1ccccc1 + hydrogen atom ([H]); 94.9
C-H: C=CC(N[C]=CC=O)Oc1ccccc1 + hydrogen atom ([H]); 108.8
C-H: C=CC(NC=[C]C=O)Oc1ccccc1 + hydrogen atom ([H]); 116.2
C-H: C=CC(NC=C[C]=O)Oc1ccccc1 + hydrogen atom ([H]); 92.2
C-H: C=CC(NC=CC=O)Oc1[c]cccc1 + hydrogen atom ([H]); 111.6
C-H: C=CC(NC=CC=O)Oc1c[c]ccc1 + hydrogen atom ([H]); 112.7
C-H: C=CC(NC=CC=O)Oc1cc[c]cc1 + hydrogen atom ([H]); 113.0

## COC(=O)c1cc(S)n[nH]1

C-O: methyl radical ([CH3]) + [O]C(=O)c1cc(S)n[nH]1; 90.8
C-O: methoxy radical (C[O]) + O=[C]c1cc(S)n[nH]1; 102.1
C-C: CO[C]=O + Sc1c[c][nH]n1; 114.8
C-S: COC(=O)c1c[c]n[nH]1 + sulfanyl radical ([SH]); 92.4
C-H: [CH2]OC(=O)c1cc(S)n[nH]1 + hydrogen atom ([H]); 99.6
C-H: COC(=O)c1[c]c(S)n[nH]1 + hydrogen atom ([H]); 122.0
S-H: COC(=O)c1cc([S])n[nH]1 + hydrogen atom ([H]); 81.2
N-H: COC(=O)C1=CC(S)=N[N]1 + hydrogen atom ([H]); 101.7

## CSCC(C)(C)C=O

C-S: methyl radical ([CH3]) + CC(C)(C=O)C[S]; 72.5
C-S: C[S] + [CH2]C(C)(C)C=O; 71.9
C-C: [CH2]SC + C[C](C)C=O; 67.4
C-C: CSC[C](C)C=O + methyl radical ([CH3]); 74.4
C-C: CSC[C](C)C + formyl radical ([CH]=O); 78.8
C-H: [CH2]SCC(C)(C)C=O + hydrogen atom ([H]); 93.5
C-H: CS[CH]C(C)(C)C=O + hydrogen atom ([H]); 91.1
C-H: [CH2]C(C)(C=O)CSC + hydrogen atom ([H]); 101.5
C-H: CSCC(C)(C)[C]=O + hydrogen atom ([H]); 89.0

## C#Cc1ccnc(SC)c1

C-C: [C]#C + CSc1c[c]ccn1; 138.4
C-S: C#Cc1c[c]ncc1 + C[S]; 84.7
C-S: C#Cc1ccnc([S])c1 + methyl radical ([CH3]); 74.4
C-H: [C]#Cc1ccnc(SC)c1 + hydrogen atom ([H]); 133.8
C-H: C#Cc1[c]cnc(SC)c1 + hydrogen atom ([H]); 115.4
C-H: C#Cc1c[c]nc(SC)c1 + hydrogen atom ([H]); 107.9
C-H: C#Cc1ccnc(S[CH2])c1 + hydrogen atom ([H]); 94.7
C-H: C#Cc1[c]c(SC)ncc1 + hydrogen atom ([H]); 114.8

## C[Si](C)(C)C1CCC(NS(=O)(=O)c2nc3ccncc3[nH]2)C1

C-Si: methyl radical ([CH3]) + C[Si](C)C1CCC(NS(=O)(=O)c2nc3ccncc3[nH]2)C1; 92.9
C-Si: C[Si](C)C + O=S(=O)(NC1C[CH]CC1)c1nc2ccncc2[nH]1; 87.2
C-N: C[Si](C)(C)C1C[CH]CC1 + [NH]S(=O)(=O)c1nc2ccncc2[nH]1; 93.8
N-S: C[Si](C)(C)C1CCC([NH])C1 + O=[S](=O)c1nc2ccncc2[nH]1; 81.2
C-S: C[Si](C)(C)C1CCC(N[S](=O)=O)C1 + [c]1nc2ccncc2[nH]1; 87.3
C-H: [CH2][Si](C)(C)C1CCC(NS(=O)(=O)c2nc3ccncc3[nH]2)C1 + hydrogen atom ([H]); 101.0
C-H: C[Si](C)(C)[C]1CCC(NS(=O)(=O)c2nc3ccncc3[nH]2)C1 + hydrogen atom ([H]); 91.9
C-H: C[Si](C)(C)C1[CH]CC(NS(=O)(=O)c2nc3ccncc3[nH]2)C1 + hydrogen atom ([H]); 94.8
C-H: C[Si](C)(C)C1C[CH]C(NS(=O)(=O)c2nc3ccncc3[nH]2)C1 + hydrogen atom ([H]); 97.5
C-H: C[Si](C)(C)C1CC[C](NS(=O)(=O)c2nc3ccncc3[nH]2)C1 + hydrogen atom ([H]); 94.9
N-H: C[Si](C)(C)C1CCC([N]S(=O)(=O)c2nc3ccncc3[nH]2)C1 + hydrogen atom ([H]); 104.5
C-H: C[Si](C)(C)C1CCC(NS(=O)(=O)c2nc3[c]cncc3[nH]2)C1 + hydrogen atom ([H]); 115.1
C-H: C[Si](C)(C)C1CCC(NS(=O)(=O)c2nc3c[c]ncc3[nH]2)C1 + hydrogen atom ([H]); 108.6
C-H: C[Si](C)(C)C1CCC(NS(=O)(=O)c2nc3ccn[c]c3[nH]2)C1 + hydrogen atom ([H]); 106.4
N-H: C[Si](C)(C)C1CCC(NS(=O)(=O)C2=Nc3ccncc3[N]2)C1 + hydrogen atom ([H]); 105.2
C-H: C[Si](C)(C)C1[CH]C(NS(=O)(=O)c2nc3ccncc3[nH]2)CC1 + hydrogen atom ([H]); 95.0

## CC1C=CC(B(O)O)C=C1

C-C: methyl radical ([CH3]) + OB(O)C1C=C[CH]C=C1; 64.7
C-B: CC1C=C[CH]C=C1 + O[B]O; 79.0
B-O: CC1C=CC([B]O)C=C1 + hydroxyl radical ([OH]); 150.3
C-H: [CH2]C1C=CC(B(O)O)C=C1 + hydrogen atom ([H]); 101.9
C-H: C[C]1C=CC(B(O)O)C=C1 + hydrogen atom ([H]); 74.1
C-H: CC1[C]=CC(B(O)O)C=C1 + hydrogen atom ([H]); 109.9
C-H: CC1C=[C]C(B(O)O)C=C1 + hydrogen atom ([H]); 109.0
C-H: CC1C=C[C](B(O)O)C=C1 + hydrogen atom ([H]); 72.2

## CC(C)C1COC1=O

C-C: methyl radical ([CH3]) + C[CH]C1COC1=O; 88.4
C-C: isopropyl radical (C[CH]C) + O=C1[CH]CO1; 89.0
C-H: [CH2]C(C)C1COC1=O + hydrogen atom ([H]); 102.3
C-H: C[C](C)C1COC1=O + hydrogen atom ([H]); 96.9
C-H: CC(C)[C]1COC1=O + hydrogen atom ([H]); 97.4
C-H: CC(C)C1[CH]OC1=O + hydrogen atom ([H]); 101.3

## OCC1CCC(Cc2ccccc2)CC1

C-O: hydroxyl radical ([OH]) + [CH2]C1CCC(Cc2ccccc2)CC1; 94.1
C-C: [CH2]O + [CH]1CCC(Cc2ccccc2)CC1; 85.9
C-C: OCC1CC[CH]CC1 + benzyl radical ([CH2]c1ccccc1); 77.5
C-C: [CH2]C1CCC(CO)CC1 + phenyl radical ([c]1ccccc1); 103.3
O-H: [O]CC1CCC(Cc2ccccc2)CC1 + hydrogen atom ([H]); 104.4
C-H: O[CH]C1CCC(Cc2ccccc2)CC1 + hydrogen atom ([H]); 95.2
C-H: OC[C]1CCC(Cc2ccccc2)CC1 + hydrogen atom ([H]); 97.5
C-H: OCC1[CH]CC(Cc2ccccc2)CC1 + hydrogen atom ([H]); 99.2
C-H: OCC1C[CH]C(Cc2ccccc2)CC1 + hydrogen atom ([H]); 99.4
C-H: OCC1CC[C](Cc2ccccc2)CC1 + hydrogen atom ([H]); 97.5
C-H: OCC1CCC([CH]c2ccccc2)CC1 + hydrogen atom ([H]); 88.4
C-H: OCC1CCC(Cc2[c]cccc2)CC1 + hydrogen atom ([H]); 112.3
C-H: OCC1CCC(Cc2c[c]ccc2)CC1 + hydrogen atom ([H]); 112.4
C-H: OCC1CCC(Cc2cc[c]cc2)CC1 + hydrogen atom ([H]); 112.8